**Bonds broken and formed, calculated (isolated molecules, 298.15 K, bond dissociation enthalpies in kJ/mol, ±1.8 kJ/mol)**

CC#CC=CS + hydrogen chloride, Cl → chloromethane, CCl + C#CC=CS
Broken: C-C in CC#CC=CS 495, Cl-H in hydrogen chloride, Cl 431
Formed: C-Cl in chloromethane, CCl 350, C-H in C#CC=CS 525
ΔH = 926 - 875 = 51 kJ/mol